**Geometry of CC(=O)C[C@H]1CC[C@@H](C2CCC2)C1, C12H20O (calculated, isolated molecules, Å, at the energy minimum)**

Rotational constants (GHz): 1.644, 0.354, 0.318

33
C12H20O
C -0.570 0.355 -2.944
H 1.473 -1.411 0.813
H 0.762 -0.957 -1.835
H -2.282 -1.691 4.510
C 2.008 0.557 0.083
C -2.807 -1.176 3.706
H -3.663 -0.640 4.102
H -0.903 -0.482 -0.114
C -0.440 0.438 0.260
H -0.795 -1.726 1.965
O -2.158 0.956 2.871
H 0.006 -1.087 3.378
H -1.226 1.186 0.339
H -0.949 1.371 -2.822
C 1.587 -0.395 1.202
H 1.752 1.634 -3.113
H 2.500 0.037 -3.318
H -1.404 -0.342 -2.897
C 0.219 0.145 1.612
H -3.142 -1.937 3.001
C 1.558 0.562 -3.173
C 0.704 0.858 -0.692
H 0.639 1.927 -0.910
H 0.359 1.089 2.145
H 0.241 0.938 -4.980
C -0.575 -0.794 2.496
C 0.397 0.259 -4.144
H 0.455 -0.760 -4.522
H 2.783 0.144 -0.564
C 0.640 0.118 -2.010
H 2.300 -0.434 2.026
C -1.878 -0.215 3.006
H 2.406 1.473 0.523